**Calculated bonds broken and formed (gas phase, 298.15 K, bond dissociation enthalpies in kcal/mol, machine-learned potential, ±0.5 kcal/mol)**

Cc1ccc(CC(=O)CC2CCC2)cc1 + C (methane) → CCC1CCC1 (ethylcyclobutane) + Cc1ccc(CC=O)cc1: ΔH 10.7 kcal/mol
  broken: C-C in Cc1ccc(CC(=O)CC2CCC2)cc1 84.1, C-H in C (methane) 104.7
  formed: C-C in CCC1CCC1 (ethylcyclobutane) 88.6, C-H in Cc1ccc(CC=O)cc1 89.5

N#CCC(=O)CBr + CCl (chloromethane) → CBr (bromomethane) + N#CCC(=O)CCl: ΔH 0.3 kcal/mol
  broken: Br-C in N#CCC(=O)CBr 61.3, C-Cl in CCl (chloromethane) 83.6
  formed: Br-C in CBr (bromomethane) 70.2, C-Cl in N#CCC(=O)CCl 74.4

N#CCC(=O)CC(=O)OO + CCl (chloromethane) → CC(=O)CC(=O)OO + N#CCCl: ΔH 2.2 kcal/mol
  broken: C-C in N#CCC(=O)CC(=O)OO 75.7, C-Cl in CCl (chloromethane) 83.6
  formed: C-C in CC(=O)CC(=O)OO 86.0, C-Cl in N#CCCl 71.1

N#CCC(=O)CCO + Cl (hydrogen chloride) → N#CCC(=O)CC(O)Cl + [H][H] (hydrogen): ΔH 11.2 kcal/mol
  broken: C-H in N#CCC(=O)CCO 95.4, Cl-H in Cl (hydrogen chloride) 103.0
  formed: C-Cl in N#CCC(=O)CC(O)Cl 83.1, H-H in [H][H] (hydrogen) 104.1

N#CCC(=O)CF + N (ammonia) → N#CCC(=O)CN + F (hydrogen fluoride): ΔH -6.5 kcal/mol
  broken: C-F in N#CCC(=O)CF 102.2, N-H in N (ammonia) 107.2
  formed: C-N in N#CCC(=O)CN 79.6, F-H in F (hydrogen fluoride) 136.3

N#CCC(=O)CS + Br (hydrogen bromide) → N#CCBr + O=CCS: ΔH 14.5 kcal/mol
  broken: C-C in N#CCC(=O)CS 75.0, Br-H in Br (hydrogen bromide) 87.2
  formed: C-Br in N#CCBr 58.0, C-H in O=CCS 89.7

N#Cc1ccc(CC(=O)CC=O)cc1 + O (water) → N#Cc1ccc(O)cc1 + CC(=O)CC=O: ΔH 7.6 kcal/mol
  broken: C-C in N#Cc1ccc(CC(=O)CC=O)cc1 97.4, O-H in O (water) 118.6
  formed: C-O in N#Cc1ccc(O)cc1 112.5, C-H in CC(=O)CC=O 95.9

N#Cc1ccc(CC(=O)CCCl)cc1 + OO (hydrogen peroxide) → N#Cc1ccc(CC(=O)C(O)CCl)cc1 + O (water): ΔH -64.5 kcal/mol
  broken: C-H in N#Cc1ccc(CC(=O)CCCl)cc1 93.1, O-O in OO (hydrogen peroxide) 50.1
  formed: C-O in N#Cc1ccc(CC(=O)C(O)CCl)cc1 89.1, H-O in O (water) 118.6